# (CsCl)6 clusters (±0.05 eV), calculated

| isomer | shape | neighbours per atom | relative energy (eV) |
| --- | --- | --- | --- |
| A | compact | 3.3 | 0.0 |
| B | compact | 3.0 | 0.3 |
| C | compact | 3.3 | 0.5 |
| D | compact | 3.5 | 0.6 |
| E | compact | 3.3 | 0.7 |
| F | round | 3.5 | 0.7 |

Isomer A (Å):
atom,x,y,z
Cs,2.500,-2.761,1.987
Cl,-0.177,-0.841,1.932
Cs,3.475,-1.519,-2.415
Cl,0.792,0.385,-2.437
Cs,-1.881,2.303,-2.536
Cl,-1.170,3.406,0.412
Cs,-2.855,1.075,1.874
Cl,-3.585,-0.014,-1.074
Cs,1.646,1.667,0.575
Cl,4.206,-0.437,0.536
Cs,-1.029,-2.122,-1.084
Cl,1.791,-3.858,-0.963

Neighbours:
Cl: 4 with 3 Cs, 2 with 4 Cs
Cs: 4 with 3 Cl, 2 with 4 Cl

Isomer B (Å):
Cl (-1.57, -3.06, -0.91); Cs (1.70, -3.12, -0.91); Cs (-1.68, -2.36, 2.26); Cl (1.59, -2.30, 2.22); Cs (-1.65, -0.78, -3.22); Cl (1.61, -0.75, -3.12); Cl (-1.59, 0.77, 3.12); Cl (-1.58, 2.31, -2.24); Cs (-1.68, 3.13, 0.90); Cs (1.68, 0.79, 3.20); Cs (1.69, 2.39, -2.29); Cl (1.58, 3.06, 0.89)

Neighbours:
Cl: 6 with 3 Cs
Cs: 6 with 3 Cl

Isomer C (Å):
Cs -1.576 0.784 -0.431
Cs 1.469 3.643 1.440
Cl 0.157 -0.119 -3.084
Cl 3.245 1.463 -0.322
Cs -0.159 -2.376 3.329
Cs 1.671 -1.982 -0.879
Cl -0.389 3.876 -1.083
Cl 0.574 0.811 2.736
Cs 1.792 2.565 -3.102
Cl -1.339 -2.358 0.416
Cs 3.793 0.029 2.534
Cl 2.817 -2.934 2.153

Neighbours:
Cl: 4 with 3 Cs, 2 with 4 Cs
Cs: 4 with 3 Cl, 2 with 4 Cl

# (KCl)3 clusters (from a machine-learned potential, ±0.5 kcal/mol)

| isomer | shape | neighbours per atom | relative energy (kcal/mol) |
| --- | --- | --- | --- |
| A | flat | 2.3 | 0 |
| B | flat | 2.0 | 1 |
| C | long | 2.0 | 19 |

Isomer A (Å):
atom,x,y,z
Cl,-2.156,-0.254,2.934
Cl,1.139,-0.631,0.277
K,-0.852,-2.305,1.536
K,2.842,1.474,-0.737
Cl,1.605,3.580,0.640
K,-0.291,1.712,1.839

Neighbours:
Cl: 2 with 2 K, 1 with 3 K
K: 2 with 2 Cl, 1 with 3 Cl

Isomer B (Å):
Cl (-1.19, -1.16, -3.52); K (-0.17, -1.75, 2.08); K (1.45, -1.23, -2.43); Cl (2.08, -1.51, 0.34); Cl (-2.89, -1.69, 1.21); K (-3.29, -1.37, -1.60)

Neighbours:
Cl: 3 with 2 K
K: 3 with 2 Cl

Isomer C (Å):
Cl 4.209 2.428 1.709
K -1.982 -2.164 1.135
Cl -0.069 -0.516 -0.343
K -2.318 0.281 -2.034
K 2.571 0.700 0.380
Cl -4.068 -1.445 -0.636

Neighbours:
Cl: 1 with 1 K, 1 with 3 K, 1 with 2 K
K: 3 with 2 Cl